Tautomers (calculated, isolated molecules, 298.15 K, ±0.02 eV)

{"tautomer_a": "C#Cc1ccc(N)cc1C(N)=O", "tautomer_b": "C#Cc1ccc(N)cc1C(=N)O", "delta_h_a_to_b_ev": 0.577, "delta_g_a_to_b_ev": 0.594}
{"tautomer_a": "O=C(O)C(CO)CCCO", "tautomer_b": "OCCCC(CO)=C(O)O", "delta_h_a_to_b_ev": 0.923, "delta_g_a_to_b_ev": 0.951}
{"tautomer_a": "C#CCNC(=O)OCNC(C)=O", "tautomer_b": "C#CCN=C(O)OCNC(C)=O", "delta_h_a_to_b_ev": 0.780, "delta_g_a_to_b_ev": 0.807}
{"tautomer_a": "C#CCNC(=O)OCNC(C)=O", "tautomer_b": "C#CCNC(=O)OCNC(=C)O", "delta_h_a_to_b_ev": 1.082, "delta_g_a_to_b_ev": 1.151}
{"tautomer_a": "C#CCNC(=O)OCNC(C)=O", "tautomer_b": "C#CCN=C(O)OCNC(=C)O", "delta_h_a_to_b_ev": 1.796, "delta_g_a_to_b_ev": 1.881}
{"tautomer_a": "C#CCNC(=O)OCNC(C)=O", "tautomer_b": "C#CCNC(=O)OCN=C(C)O", "delta_h_a_to_b_ev": 0.710, "delta_g_a_to_b_ev": 0.743}